Proton affinities, computed (gas phase, 298.15 K, machine-learned potential, ±2 kJ/mol)

CC(=O)OCOC(=O)C(N)C(C)(C)C

ion formed: atom, proton affinity (kJ/mol)
CC(=O)OCOC(=O)C([NH3+])C(C)(C)C: N, 952.3

CC(=O)OCOC(=O)C(N)C(C)=O

CC(=O)OCOC(=O)C([NH3+])C(C)=O: N, 932.1
CC(=O)C(N)C(=O)OCOC(C)=[OH+]: O, 865.4
CC(=O)OCOC(=[OH+])C(N)C(C)=O: O, 862.7

CC(=O)OCOC(=O)C(N)C(F)(F)F

CC(=O)OCOC(=O)C([NH3+])C(F)(F)F: N, 884.3
CC(=O)OCOC(=[OH+])C(N)C(F)(F)F: O, 840.9
CC(=[OH+])OCOC(=O)C(N)C(F)(F)F: O, 833.5